Calculated positions (Å) and forces (eV/Å, ±0.009), a distorted molecule. Atoms in the order of the SMILES, hydrogens last

## CC(C)/C=C\OCCCO

Energy above the relaxed shape: 1.679 eV

atom  x (Å)   y (Å)   z (Å)   Fx (eV/Å)  Fy (eV/Å)  Fz (eV/Å)
C1    2.779   1.549   -0.998  -1.292     0.670      1.357
C2    1.800   0.915   0.073   0.330      -1.287     -4.293
C3    2.507   0.681   1.296   0.983      -4.933     3.324
C4    0.642   1.765   0.238   -5.100     0.232      0.999
C5    -0.719  1.346   0.200   3.694      2.061      -0.765
O6    -0.977  0.142   -0.370  -1.834     -0.416     0.719
C7    -2.402  -0.186  -0.250  0.956      -1.255     0.403
C8    -2.616  -1.674  -0.639  -1.235     4.125      -5.079
C9    -1.869  -2.654  0.086   -0.927     -0.189     2.077
O10   -0.548  -2.665  -0.145  3.573      1.214      -0.812
H11   3.632   0.908   -1.116  0.363      -0.115     -0.317
H12   3.067   2.528   -0.586  0.324      -0.252     -0.161
H13   2.241   1.770   -1.915  0.155      -0.343     -0.200
H14   1.503   -0.093  -0.400  0.160      1.376      0.836
H15   3.445   0.047   1.159   -1.186     0.321      -0.273
H16   2.948   1.479   1.789   0.071      2.125      0.941
H17   1.860   0.026   2.076   1.353      1.720      -1.599
H18   0.764   2.778   0.624   0.191      -0.182     -0.083
H19   -1.566  2.071   0.359   0.921      -1.000     -0.093
H20   -2.949  0.559   -0.796  -0.378     -0.043     -0.878
H21   -2.761  -0.074  0.761   0.409      0.134      0.794
H22   -3.708  -1.795  -0.624  0.241      -0.363     0.244
H23   -2.351  -1.659  -1.810  -0.428     -0.555     2.348
H24   -2.268  -3.597  -0.170  -0.262     -1.299     -0.039
H25   -2.053  -2.462  1.144   -0.260     -0.293     0.483
H26   -0.184  -1.736  -0.158  -0.823     -1.453     0.069